Conformers of C[C@H](CC1CC1)OC(=O)CCc1ccccc1 (calculated, gas phase, atoms numbered as in the SMILES, hydrogens last, machine-learned potential, ±0.1 kcal/mol)

conformer: shape | energy above the lowest (kcal/mol)
1: C1-C2-C3-C4 176°; C2-C3-C4-C5 86°; C1-C2-O7-C8 -91°; C2-O7-C8-O9 3°; O7-C8-C10-C11 134° | 0.00
2: C1-C2-C3-C4 179°; C2-C3-C4-C5 -151°; C1-C2-O7-C8 -80°; C2-O7-C8-O9 -4°; O7-C8-C10-C11 -44° | 1.78
3: C1-C2-C3-C4 -52°; C2-C3-C4-C5 -82°; C1-C2-O7-C8 -79°; C2-O7-C8-O9 -1°; O7-C8-C10-C11 -122° | 1.90
4: C1-C2-C3-C4 -57°; C2-C3-C4-C5 93°; C1-C2-O7-C8 -153°; C2-O7-C8-O9 2°; O7-C8-C10-C11 -143° | 2.03
5: C1-C2-C3-C4 69°; C2-C3-C4-C5 -160°; C1-C2-O7-C8 -155°; C2-O7-C8-O9 1°; O7-C8-C10-C11 -176° | 2.26